**Isomers of C8H14O2 (calculated, isolated molecules, 298.15 K, ±0.8 kJ/mol)**

isomer: ΔH relative to the lowest isomer listed (kJ/mol)
- C1C[C@@H]2COCC[C@H]2CO1: 0.0
- C1C[C@H]2COCC[C@H]2CO1: 3.5